Bond strengths, computed (isolated molecules, 298.15 K, some bonds left out, machine-learned potential, ±0.5 kcal/mol)

**COC(=O)c1ccncc1Cl**

bond: radicals formed; bond dissociation enthalpy (kcal/mol)
C-H: COC(=O)c1[c]cncc1Cl + hydrogen atom ([H]); 114.0
C-H: COC(=O)c1c[c]ncc1Cl + hydrogen atom ([H]); 108.7
C-H: COC(=O)c1ccn[c]c1Cl + hydrogen atom ([H]); 108.7
C-C: CO[C]=O + Clc1[c]ccnc1; 103.0
C-H: [CH2]OC(=O)c1ccncc1Cl + hydrogen atom ([H]); 99.7
C-O: methoxy radical (C[O]) + O=[C]c1ccncc1Cl; 99.0
C-Cl: COC(=O)c1[c]cncc1 + chlorine atom ([Cl]); 92.9
C-O: methyl radical ([CH3]) + [O]C(=O)c1ccncc1Cl; 87.2

**COC(=O)c1ccncc1N**

C-H: COC(=O)c1[c]cncc1N + hydrogen atom ([H]); 113.6
C-C: CO[C]=O + Nc1[c]ccnc1; 109.9
C-H: COC(=O)c1c[c]ncc1N + hydrogen atom ([H]); 109.5
C-N: COC(=O)c1[c]cncc1 + amino radical ([NH2]); 108.9
C-H: COC(=O)c1ccn[c]c1N + hydrogen atom ([H]); 106.1
C-O: methoxy radical (C[O]) + Nc1cnccc1[C]=O; 101.0
C-H: [CH2]OC(=O)c1ccncc1N + hydrogen atom ([H]); 99.3
N-H: COC(=O)c1ccncc1[NH] + hydrogen atom ([H]); 95.3
C-O: methyl radical ([CH3]) + Nc1cnccc1C([O])=O; 89.5

**COC(=O)c1ccncc1N(C)C**

C-H: COC(=O)c1[c]cncc1N(C)C + hydrogen atom ([H]); 112.7
C-H: COC(=O)c1c[c]ncc1N(C)C + hydrogen atom ([H]); 108.5
C-H: COC(=O)c1ccn[c]c1N(C)C + hydrogen atom ([H]); 104.4
C-C: CO[C]=O + CN(C)c1[c]ccnc1; 100.0
C-H: [CH2]OC(=O)c1ccncc1N(C)C + hydrogen atom ([H]); 98.9
C-O: methoxy radical (C[O]) + CN(C)c1cnccc1[C]=O; 97.7
C-N: COC(=O)c1[c]cncc1 + C[N]C; 91.2
C-H: [CH2]N(C)c1cnccc1C(=O)OC + hydrogen atom ([H]); 89.8
C-O: methyl radical ([CH3]) + CN(C)c1cnccc1C([O])=O; 78.9
C-N: C[N]c1cnccc1C(=O)OC + methyl radical ([CH3]); 70.5

**COC(=O)c1ccncc1NC(C)=O**

C-H: COC(=O)c1[c]cncc1NC(C)=O + hydrogen atom ([H]); 113.4
C-N: COC(=O)c1[c]cncc1 + CC([NH])=O; 113.1
C-C: CO[C]=O + CC(=O)Nc1[c]ccnc1; 108.8
C-H: COC(=O)c1c[c]ncc1NC(C)=O + hydrogen atom ([H]); 108.6
C-H: COC(=O)c1ccn[c]c1NC(C)=O + hydrogen atom ([H]); 107.8
N-H: COC(=O)c1ccncc1[N]C(C)=O + hydrogen atom ([H]); 101.9
C-O: methoxy radical (C[O]) + CC(=O)Nc1cnccc1[C]=O; 101.7
C-H: [CH2]C(=O)Nc1cnccc1C(=O)OC + hydrogen atom ([H]); 97.8
C-O: methyl radical ([CH3]) + CC(=O)Nc1cnccc1C([O])=O; 90.5
C-C: COC(=O)c1ccncc1N[C]=O + methyl radical ([CH3]); 89.0
C-N: COC(=O)c1ccncc1[NH] + acetyl radical (C[C]=O); 86.0

**COC(=O)c1ccncc1O**

C-O: COC(=O)c1[c]cncc1 + hydroxyl radical ([OH]); 117.7
C-H: COC(=O)c1[c]cncc1O + hydrogen atom ([H]); 113.7
C-C: CO[C]=O + Oc1[c]ccnc1; 112.2
C-H: COC(=O)c1c[c]ncc1O + hydrogen atom ([H]); 109.2
C-H: COC(=O)c1ccn[c]c1O + hydrogen atom ([H]); 108.1
C-O: methoxy radical (C[O]) + O=[C]c1ccncc1O; 103.3
C-H: [CH2]OC(=O)c1ccncc1O + hydrogen atom ([H]); 99.9
O-H: COC(=O)c1ccncc1[O] + hydrogen atom ([H]); 97.8
C-O: methyl radical ([CH3]) + [O]C(=O)c1ccncc1O; 92.2

**COC(=O)c1ccncc1OC**

C-H: COC(=O)c1[c]cncc1OC + hydrogen atom ([H]); 113.8
C-H: COC(=O)c1c[c]ncc1OC + hydrogen atom ([H]); 108.7
C-H: COC(=O)c1ccn[c]c1OC + hydrogen atom ([H]); 105.0
C-C: CO[C]=O + COc1[c]ccnc1; 101.9
C-H: [CH2]OC(=O)c1ccncc1OC + hydrogen atom ([H]); 99.3
C-O: methoxy radical (C[O]) + COc1cnccc1[C]=O; 98.7
C-O: COC(=O)c1[c]cncc1 + methoxy radical (C[O]); 98.6
C-H: [CH2]Oc1cnccc1C(=O)OC + hydrogen atom ([H]); 98.0
C-O: methyl radical ([CH3]) + COc1cnccc1C([O])=O; 86.2
C-O: COC(=O)c1ccncc1[O] + methyl radical ([CH3]); 65.8